# Calculated enthalpies of homolysis (gas phase, 298.15 K, ±2 kJ/mol)

## COc1csc(F)n1

bond	radicals formed	enthalpy of homolysis (kJ/mol)
C-O	methyl radical ([CH3]) + [O]c1csc(F)n1	249.2
C-H	[CH2]Oc1csc(F)n1 + hydrogen atom ([H])	411.5
C-O	methoxy radical (C[O]) + Fc1n[c]cs1	439.6
C-H	COc1[c]sc(F)n1 + hydrogen atom ([H])	500.3
C-F	COc1cs[c]n1 + fluorine atom ([F])	515.9

## COc1nc(N(C)C)co1

bond	radicals formed	enthalpy of homolysis (kJ/mol)
C-O	methyl radical ([CH3]) + CN(C)c1coc([O])n1	196.0
C-N	C[N]c1coc(OC)n1 + methyl radical ([CH3])	280.3
C-H	[CH2]N(C)c1coc(OC)n1 + hydrogen atom ([H])	386.1
C-H	[CH2]Oc1nc(N(C)C)co1 + hydrogen atom ([H])	417.5
C-N	COc1n[c]co1 + C[N]C	433.9
C-H	COc1nc(N(C)C)[c]o1 + hydrogen atom ([H])	462.9
C-O	methoxy radical (C[O]) + CN(C)c1co[c]n1	471.4